Calculated positions (Å) and forces (eV/Å, ±0.009), one bond to hydrogen stretched or pressed. Atoms in the order of the SMILES, hydrogens last

molecule	bond	relaxed length (Å)	length (Å)	force on H, away from its neighbour (eV/Å)	energy above the relaxed shape (eV)
N#CCC[C@H](O)[C@@H](O)CO	C9–H20	1.090	1.417	-4.384	0.972

N#CCC[C@H](O)[C@@H](O)CO

atom	x (Å)	y (Å)	z (Å)	Fx (eV/Å)	Fy (eV/Å)	Fz (eV/Å)
N1	-1.083	-2.239	4.213	0.002	0.003	-0.018
C2	-0.908	-2.134	3.075	0.000	-0.006	0.019
C3	-0.687	-1.969	1.640	0.007	0.020	-0.013
C4	-0.417	-0.510	1.272	0.005	0.005	0.031
C5	-0.162	-0.365	-0.221	0.032	-0.088	-0.040
O6	0.920	-1.181	-0.637	-0.036	-0.030	0.095
C7	0.102	1.083	-0.601	0.363	-0.189	-0.174
O8	1.362	1.420	-0.043	-0.066	0.012	0.060
C9	0.133	1.281	-2.100	2.400	-1.923	-1.490
O10	0.550	2.627	-2.311	0.006	-0.449	0.022
H11	0.155	-2.589	1.337	-0.004	0.004	0.004
H12	-1.568	-2.338	1.114	-0.004	-0.006	-0.002
H13	0.451	-0.143	1.820	-0.010	0.001	-0.005
H14	-1.270	0.107	1.558	0.004	-0.001	-0.002
H15	-1.037	-0.721	-0.773	0.002	0.012	-0.007
H16	1.718	-0.701	-0.388	0.001	0.003	-0.015
H17	-0.679	1.722	-0.175	-0.029	0.027	-0.064
H18	1.651	2.221	-0.490	0.019	0.001	-0.014
H19	-0.864	1.111	-2.516	0.207	-0.168	-0.176
H20	1.046	0.366	-2.681	-2.867	2.778	1.812
H21	0.798	2.737	-3.229	-0.031	-0.005	-0.022